# Dissociation curves of dimethylamine (CNC) and formamide (NC=O), N···H (calculated, isolated molecules, molecules kept rigid in the shapes that they have in contact, zero with the same shapes far apart, machine-learned potential, ±0.1 kcal/mol)

distance (Å): energy (kcal/mol)
1.59: -3.2
1.79: -7.0
1.99: -7.9
2.19: -7.4
2.39: -6.5
2.69: -5.0
2.99: -3.8
3.49: -2.4
3.99: -1.5
4.99: -0.7
5.99: -0.4
7.99: -0.2